Tautomers (calculated, gas phase, 298.15 K, ±0.5 kcal/mol):

| tautomer A | tautomer B | ΔH (A to B) (kcal/mol) | ΔG (A to B) (kcal/mol) |
| --- | --- | --- | --- |
| C=C(O)CC1CC1Oc1ccccc1 | CC(=O)CC1CC1Oc1ccccc1 | -12.0 | -12.3 |
| CC(O)=CC1CC1Oc1ccccc1 | CC(=O)CC1CC1Oc1ccccc1 | -10.7 | -10.5 |
| CCCCC(C)=CO | CCCCC(C)C=O | -7.3 | -7.2 |
| C=Cc1cc(C#N)c(C(=C)O)o1 | C=Cc1cc(C#N)c(C(C)=O)o1 | -10.5 | -10.9 |
| C=CN(C)C=C(O)O | C=CN(C)CC(=O)O | -22.3 | -22.4 |
| CP(C)C(=O)C=C(O)CC(=O)O | CP(C)C(=O)CC(=O)CC(=O)O | 0.7 | 0.5 |
| CP(C)C(O)=CC(O)=CC(=O)O | CP(C)C(=O)CC(=O)CC(=O)O | 0.0 | -1.2 |
| CP(C)C(O)=CC(=O)CC(=O)O | CP(C)C(=O)CC(=O)CC(=O)O | 1.3 | 0.3 |
| CP(C)C(=O)CC(=O)C=C(O)O | CP(C)C(=O)CC(=O)CC(=O)O | -5.7 | -6.4 |
| CC(=O)c1ccc2[nH]c(S(C)(=O)=O)nc2c1 | CC(=O)c1ccc2nc(S(C)(=O)=O)[nH]c2c1 | 0.3 | 0.3 |
| C=C(O)C1C=CC2=NC(S(C)(=O)=O)=NC2=C1 | CC(=O)c1ccc2nc(S(C)(=O)=O)[nH]c2c1 | -49.3 | -49.2 |
| C=C(O)c1ccc2nc(S(C)(=O)=O)[nH]c2c1 | CC(=O)c1ccc2nc(S(C)(=O)=O)[nH]c2c1 | -12.1 | -12.4 |
| CC(=O)C1C=CC2=NC(S(C)(=O)=O)=NC2=C1 | CC(=O)c1ccc2nc(S(C)(=O)=O)[nH]c2c1 | -38.3 | -37.7 |